Conformers (calculated, gas phase, atoms numbered as in the SMILES, hydrogens last, ±0.4 kJ/mol)

FC(F)(F)O[C@@]1(O[C@@H]2CCCC[C@H](Br)S2)CO[C@H](Br)C1:

conformer,shape,relative energy (kJ/mol)
1,F1-C2-O5-C6 -161°; C2-O5-C6-O7 80°; O5-C6-O7-C8 60°; C6-O7-C8-C9 -144°,0.0
2,F1-C2-O5-C6 -174°; C2-O5-C6-O7 -175°; O5-C6-O7-C8 51°; C6-O7-C8-C9 -166°,3.4
3,F1-C2-O5-C6 -174°; C2-O5-C6-O7 -176°; O5-C6-O7-C8 62°; C6-O7-C8-C9 -144°,8.6
4,F1-C2-O5-C6 68°; C2-O5-C6-O7 -175°; O5-C6-O7-C8 61°; C6-O7-C8-C9 -144°,14.2

FC(F)(F)O[C@@]1(OCCl)CCC[C@@H](Cl)C1:

conformer,shape,relative energy (kJ/mol)
1,F1-C2-O5-C6 47°; C2-O5-C6-O7 -74°; O5-C6-O7-C8 -53°; C6-O7-C8-Cl9 -96°; O5 on C6 equatorial; O7 on C6 axial; Cl14 on C13 equatorial,0.0
2,F1-C2-O5-C6 -50°; C2-O5-C6-O7 -156°; O5-C6-O7-C8 60°; C6-O7-C8-Cl9 97°; O5 on C6 equatorial; O7 on C6 axial; Cl14 on C13 equatorial,6.4
3,F1-C2-O5-C6 164°; C2-O5-C6-O7 45°; O5-C6-O7-C8 67°; C6-O7-C8-Cl9 95°; O5 on C6 axial; O7 on C6 equatorial; Cl14 on C13 axial,12.0
4,F1-C2-O5-C6 -74°; C2-O5-C6-O7 -85°; O5-C6-O7-C8 94°; C6-O7-C8-Cl9 122°; O5 on C6 equatorial; O7 on C6 axial; Cl14 on C13 equatorial,18.5
5,F1-C2-O5-C6 -76°; C2-O5-C6-O7 -70°; O5-C6-O7-C8 -56°; C6-O7-C8-Cl9 171°; O5 on C6 axial; O7 on C6 equatorial; Cl14 on C13 axial,27.3

FC(F)(F)OC1(Oc2cnco2)CCCC1:

conformer,shape,relative energy (kJ/mol)
1,F1-C2-O5-C6 -167°; C2-O5-C6-O7 74°; O5-C6-O7-C8 59°; C6-O7-C8-C9 -28°,0.0
2,F1-C2-O5-C6 51°; C2-O5-C6-O7 57°; O5-C6-O7-C8 67°; C6-O7-C8-C9 -35°,1.3
3,F1-C2-O5-C6 -80°; C2-O5-C6-O7 -75°; O5-C6-O7-C8 -61°; C6-O7-C8-C9 30°,1.3
4,F1-C2-O5-C6 -164°; C2-O5-C6-O7 -51°; O5-C6-O7-C8 -79°; C6-O7-C8-C9 -133°,3.5
5,F1-C2-O5-C6 -159°; C2-O5-C6-O7 -158°; O5-C6-O7-C8 69°; C6-O7-C8-C9 -15°,8.9

FC(F)(F)O[C@@]1(Sc2nccc3c2CS3)C[C@H](S)Cc2ncoc21:

conformer,shape,relative energy (kJ/mol)
1,F1-C2-O5-C6 -53°; C2-O5-C6-S7 90°; O5-C6-S7-C8 -165°; C6-S7-C8-N9 -42°; C16-C17-S18-H32 -61°,0.0
2,F1-C2-O5-C6 -53°; C2-O5-C6-S7 91°; O5-C6-S7-C8 -168°; C6-S7-C8-N9 -31°; C16-C17-S18-H32 -61°,0.1
3,F1-C2-O5-C6 -53°; C2-O5-C6-S7 91°; O5-C6-S7-C8 -165°; C6-S7-C8-N9 -41°; C16-C17-S18-H32 66°,1.3
4,F1-C2-O5-C6 -51°; C2-O5-C6-S7 86°; O5-C6-S7-C8 66°; C6-S7-C8-N9 92°; C16-C17-S18-H32 -63°,2.3
5,F1-C2-O5-C6 -173°; C2-O5-C6-S7 92°; O5-C6-S7-C8 -167°; C6-S7-C8-N9 -35°; C16-C17-S18-H32 -179°,2.6

FC(F)(F)O[C@@]12CC[C@]1(C#Cc1ccc[nH]1)CO[C@@H]1C[C@@H]12:

conformer,shape,relative energy (kJ/mol)
1,F1-C2-O5-C6 146°; C2-O5-C6-C7 -175°,0.0
2,F1-C2-O5-C6 37°; C2-O5-C6-C7 44°,4.9
3,F1-C2-O5-C6 -88°; C2-O5-C6-C7 58°,10.1

FC(F)(F)O[C@@]12CC[C@@H]1[C@@H](/C=C\c1cnncn1)CS2:

conformer,shape,relative energy (kJ/mol)
1,F1-C2-O5-C6 43°; C2-O5-C6-C7 55°; C9-C10-C11-C12 -90°; C11-C12-C13-C14 -167°,0.0
2,F1-C2-O5-C6 42°; C2-O5-C6-C7 56°; C9-C10-C11-C12 -158°; C11-C12-C13-C14 171°,2.1
3,F1-C2-O5-C6 42°; C2-O5-C6-C7 55°; C9-C10-C11-C12 -153°; C11-C12-C13-C14 164°,2.1
4,F1-C2-O5-C6 -71°; C2-O5-C6-C7 -82°; C9-C10-C11-C12 -85°; C11-C12-C13-C14 -173°,8.2
5,F1-C2-O5-C6 -91°; C2-O5-C6-C7 59°; C9-C10-C11-C12 -146°; C11-C12-C13-C14 162°,11.1